**Vibrations (computed, gas phase, harmonic)**

C=CC(=C=O)Cc1ccccc1, C11H10O:

Harmonic vibrations (cm^-1): 24, 44, 64, 140, 153, 186, 271, 285, 346, 410, 469, 496, 508, 589, 629, 665, 666, 710, 733, 800, 836, 859, 882, 933, 952, 988, 1005, 1006, 1019, 1030, 1050, 1100, 1172, 1194, 1199, 1228, 1248, 1312, 1333, 1337, 1362, 1380, 1467, 1489, 1503, 1534, 1634, 1655, 1662, 2170, 3025, 3066, 3159, 3168, 3172, 3173, 3188, 3198, 3209, 3252
Zero-point energy: 463 kJ/mol
Entropy at 298.15 K (vibrations below 60 cm^-1 counted as 60): 435.4 J/(mol K)
Rotational constants (GHz): 1.935, 0.565, 0.517

C/C=C(/c1ncnc([C@H](O)c2ncncn2)n1)N(C)[C@H]1CCNC1, C15H20N8O:

Harmonic vibrations (cm^-1): 27, 38, 41, 44, 65, 71, 78, 87, 104, 136, 140, 167, 183, 189, 206, 221, 250, 274, 296, 305, 307, 339, 342, 352, 388, 408, 413, 437, 480, 493, 539, 554, 623, 634, 669, 689, 702, 705, 749, 761, 804, 823, 842, 878, 887, 898, 904, 929, 959, 971, 974, 1006, 1009, 1012, 1013, 1023, 1037, 1046, 1063, 1080, 1100, 1115, 1120, 1141, 1146, 1152, 1153, 1170, 1188, 1211, 1214, 1231, 1234, 1260, 1266, 1289, 1297, 1300, 1311, 1329, 1331, 1353, 1360, 1364, 1380, 1403, 1410, 1421, 1426, 1438, 1443, 1455, 1466, 1485, 1489, 1494, 1495, 1501, 1512, 1518, 1531, 1576, 1598, 1599, 1615, 1688, 2956, 2971, 2978, 3030, 3048, 3063, 3081, 3082, 3090, 3093, 3095, 3116, 3128, 3135, 3188, 3189, 3193, 3216, 3540, 3710
Zero-point energy: 946 kJ/mol
Entropy at 298.15 K (vibrations below 60 cm^-1 counted as 60): 648.8 J/(mol K)
Rotational constants (GHz): 0.303, 0.252, 0.177

C/C=C(\c1ncnc([C@H](O)c2ncncn2)n1)N(C)[C@H]1CCNC1, C15H20N8O:

Harmonic vibrations (cm^-1): 22, 25, 42, 48, 57, 74, 79, 93, 106, 131, 145, 164, 195, 204, 221, 228, 234, 267, 283, 295, 302, 339, 346, 347, 377, 388, 424, 442, 453, 524, 536, 571, 600, 631, 648, 673, 676, 704, 751, 792, 808, 840, 853, 878, 883, 897, 899, 918, 955, 968, 977, 1001, 1009, 1010, 1012, 1015, 1023, 1035, 1064, 1083, 1103, 1125, 1138, 1143, 1146, 1149, 1156, 1175, 1182, 1210, 1224, 1229, 1236, 1259, 1274, 1285, 1299, 1299, 1313, 1321, 1325, 1347, 1354, 1365, 1375, 1407, 1413, 1420, 1426, 1447, 1452, 1456, 1470, 1476, 1485, 1490, 1492, 1496, 1506, 1522, 1530, 1571, 1597, 1602, 1613, 1689, 2962, 2976, 2997, 3018, 3039, 3068, 3072, 3087, 3088, 3095, 3097, 3123, 3131, 3148, 3168, 3189, 3190, 3219, 3533, 3718
Zero-point energy: 945 kJ/mol
Entropy at 298.15 K (vibrations below 60 cm^-1 counted as 60): 648.6 J/(mol K)
Rotational constants (GHz): 0.310, 0.252, 0.173